## Computed bond dissociation enthalpies (gas phase, 298.15 K, some bonds left out, from a machine-learned potential, ±0.03 eV)

### CC(CCC1CC1)c1ccccc1

| bond | radicals formed | bond dissociation enthalpy (eV) |
| --- | --- | --- |
| C-C | methyl radical ([CH3]) + [CH](CCC1CC1)c1ccccc1 | 3.340 |
| C-C | C[CH]c1ccccc1 + [CH2]CC1CC1 | 3.330 |
| C-C | [CH2]C(C)c1ccccc1 + [CH2]C1CC1 | 3.778 |
| C-C | [CH2]CC(C)c1ccccc1 + [CH]1CC1 | 4.278 |
| C-C | C[CH]CCC1CC1 + phenyl radical ([c]1ccccc1) | 4.403 |
| C-H | [CH2]C(CCC1CC1)c1ccccc1 + hydrogen atom ([H]) | 4.404 |
| C-H | C[C](CCC1CC1)c1ccccc1 + hydrogen atom ([H]) | 3.780 |
| C-H | CC([CH]CC1CC1)c1ccccc1 + hydrogen atom ([H]) | 4.295 |
| C-H | CC(C[CH]C1CC1)c1ccccc1 + hydrogen atom ([H]) | 4.224 |
| C-H | CC(CC[C]1CC1)c1ccccc1 + hydrogen atom ([H]) | 4.605 |
| C-H | CC(CCC1[CH]C1)c1ccccc1 + hydrogen atom ([H]) | 4.728 |
| C-H | CC(CCC1CC1)c1[c]cccc1 + hydrogen atom ([H]) | 4.854 |
| C-H | CC(CCC1CC1)c1c[c]ccc1 + hydrogen atom ([H]) | 4.875 |
| C-H | CC(CCC1CC1)c1cc[c]cc1 + hydrogen atom ([H]) | 4.894 |

### C=COC(C=Cc1cccs1)C(F)(F)F

| bond | radicals formed | bond dissociation enthalpy (eV) |
| --- | --- | --- |
| C-O | vinyl radical ([CH]=C) + [O]C(C=Cc1cccs1)C(F)(F)F | 4.392 |
| C-O | C=C[O] + FC(F)(F)[CH]C=Cc1cccs1 | 1.946 |
| C-C | C=CO[CH]C(F)(F)F + [CH]=Cc1cccs1 | 4.328 |
| C-C | [CH]=CC(OC=C)C(F)(F)F + [c]1cccs1 | 5.353 |
| C-C | C=CO[CH]C=Cc1cccs1 + F[C](F)F | 3.228 |
| C-F | C=COC(C=Cc1cccs1)[C](F)F + fluorine atom ([F]) | 5.530 |
| C-H | [CH]=COC(C=Cc1cccs1)C(F)(F)F + hydrogen atom ([H]) | 4.873 |
| C-H | C=[C]OC(C=Cc1cccs1)C(F)(F)F + hydrogen atom ([H]) | 4.788 |
| C-H | C=CO[C](C=Cc1cccs1)C(F)(F)F + hydrogen atom ([H]) | 3.466 |
| C-H | C=COC([C]=Cc1cccs1)C(F)(F)F + hydrogen atom ([H]) | 4.828 |
| C-H | C=COC(C=[C]c1cccs1)C(F)(F)F + hydrogen atom ([H]) | 4.442 |
| C-H | C=COC(C=Cc1[c]ccs1)C(F)(F)F + hydrogen atom ([H]) | 5.014 |
| C-H | C=COC(C=Cc1c[c]cs1)C(F)(F)F + hydrogen atom ([H]) | 5.018 |
| C-H | C=COC(C=Cc1cc[c]s1)C(F)(F)F + hydrogen atom ([H]) | 5.102 |

### NC1CC(C(F)(F)F)CC1C(F)F

| bond | radicals formed | bond dissociation enthalpy (eV) |
| --- | --- | --- |
| C-N | amino radical ([NH2]) + FC(F)C1[CH]CC(C(F)(F)F)C1 | 3.721 |
| C-C | NC1C[CH]CC1C(F)F + F[C](F)F | 4.271 |
| C-F | NC1CC([C](F)F)CC1C(F)F + fluorine atom ([F]) | 5.552 |
| C-C | NC1[CH]CC(C(F)(F)F)C1 + F[CH]F | 4.073 |
| C-F | NC1CC(C(F)(F)F)CC1[CH]F + fluorine atom ([F]) | 5.239 |
| N-H | [NH]C1CC(C(F)(F)F)CC1C(F)F + hydrogen atom ([H]) | 4.389 |
| C-H | N[C]1CC(C(F)(F)F)CC1C(F)F + hydrogen atom ([H]) | 3.891 |
| C-H | NC1[CH]C(C(F)(F)F)CC1C(F)F + hydrogen atom ([H]) | 4.312 |
| C-H | NC1C[C](C(F)(F)F)CC1C(F)F + hydrogen atom ([H]) | 4.254 |
| C-H | NC1CC(C(F)(F)F)[CH]C1C(F)F + hydrogen atom ([H]) | 4.279 |
| C-H | NC1CC(C(F)(F)F)C[C]1C(F)F + hydrogen atom ([H]) | 4.279 |
| C-H | NC1CC(C(F)(F)F)CC1[C](F)F + hydrogen atom ([H]) | 4.393 |

### CC(=O)C1NCCC(SC2CCCCN2)O1

| bond | radicals formed | bond dissociation enthalpy (eV) |
| --- | --- | --- |
| C-C | methyl radical ([CH3]) + O=[C]C1NCCC(SC2CCCCN2)O1 | 3.802 |
| C-C | acetyl radical (C[C]=O) + [CH]1NCCC(SC2CCCCN2)O1 | 3.543 |
| C-S | CC(=O)C1NCC[CH]O1 + [S]C1CCCCN1 | 3.141 |
| C-S | CC(=O)C1NCCC([S])O1 + [CH]1CCCCN1 | 3.003 |
| C-H | [CH2]C(=O)C1NCCC(SC2CCCCN2)O1 + hydrogen atom ([H]) | 4.169 |
| N-H | CC(=O)C1[N]CCC(SC2CCCCN2)O1 + hydrogen atom ([H]) | 4.313 |
| C-H | CC(=O)C1N[CH]CC(SC2CCCCN2)O1 + hydrogen atom ([H]) | 4.048 |
| C-H | CC(=O)C1NC[CH]C(SC2CCCCN2)O1 + hydrogen atom ([H]) | 4.317 |
| C-H | CC(=O)C1NCC[C](SC2CCCCN2)O1 + hydrogen atom ([H]) | 4.114 |
| C-H | CC(=O)C1NCCC(S[C]2CCCCN2)O1 + hydrogen atom ([H]) | 3.855 |
| C-H | CC(=O)C1NCCC(SC2[CH]CCCN2)O1 + hydrogen atom ([H]) | 4.348 |
| C-H | CC(=O)C1NCCC(SC2C[CH]CCN2)O1 + hydrogen atom ([H]) | 4.280 |
| C-H | CC(=O)C1NCCC(SC2CC[CH]CN2)O1 + hydrogen atom ([H]) | 4.320 |
| C-H | CC(=O)C1NCCC(SC2CCC[CH]N2)O1 + hydrogen atom ([H]) | 4.296 |
| N-H | CC(=O)C1NCCC(SC2CCCC[N]2)O1 + hydrogen atom ([H]) | 4.150 |